**Bonds broken and formed, calculated (gas phase, 298.15 K, bond dissociation enthalpies in kJ/mol, ±2 kJ/mol)**

COC(=O)C1CNC(=O)C1 + hydrogen peroxide, OO -> COC(=O)C1CC(=O)N(O)C1 + water, O: ΔH -126.0 kJ/mol
  broken: N-H in COC(=O)C1CNC(=O)C1 450.9, O-O in hydrogen peroxide, OO 209.5
  formed: N-O in COC(=O)C1CC(=O)N(O)C1 290.0, H-O in water, O 496.4

COC(=O)N1CC(C#N)CC1=O + chlorine, ClCl -> N#CC1CC(=O)N(Cl)C1 + COC(=O)Cl: ΔH 40.8 kJ/mol
  broken: N-C in COC(=O)N1CC(C#N)CC1=O 422.9, Cl-Cl in chlorine, ClCl 242.0
  formed: N-Cl in N#CC1CC(=O)N(Cl)C1 264.4, C-Cl in COC(=O)Cl 359.7

COC(=O)N1CC(C(C)(C)C)CC1=O + chloromethane, CCl -> methyl acetate, COC(C)=O + CC(C)(C)C1CC(=O)N(Cl)C1: ΔH 111.0 kJ/mol
  broken: C-N in COC(=O)N1CC(C(C)(C)C)CC1=O 424.5, C-Cl in chloromethane, CCl 349.7
  formed: C-C in methyl acetate, COC(C)=O 395.3, N-Cl in CC(C)(C)C1CC(=O)N(Cl)C1 267.9